Conformers (calculated, gas phase, atoms numbered as in the SMILES, hydrogens last, from a machine-learned potential, ±0.1 kcal/mol):

Cc1cc(C=O)cc2ccc(CO)c([C@@H](C)c3cncnc3Br)c12:

conformer,shape,relative energy (kcal/mol)
1,C3-C4-C5-O6 0°; C10-C11-C12-O13 85°; C11-C12-O13-H35 -49°; C11-C14-C15-C16 -81°; C14-C15-C17-C18 -122°,0.00
2,C3-C4-C5-O6 -2°; C10-C11-C12-O13 39°; C11-C12-O13-H35 66°; C11-C14-C15-C16 -48°; C14-C15-C17-C18 -15°,1.04
3,C3-C4-C5-O6 178°; C10-C11-C12-O13 39°; C11-C12-O13-H35 65°; C11-C14-C15-C16 -48°; C14-C15-C17-C18 -15°,1.91
4,C3-C4-C5-O6 -1°; C10-C11-C12-O13 128°; C11-C12-O13-H35 -173°; C11-C14-C15-C16 -39°; C14-C15-C17-C18 -17°,3.65
5,C3-C4-C5-O6 179°; C10-C11-C12-O13 129°; C11-C12-O13-H35 -172°; C11-C14-C15-C16 -39°; C14-C15-C17-C18 -17°,4.38

Cc1cc(C=O)ccc1CC(=O)c1ccccc1:

conformer,shape,relative energy (kcal/mol)
1,C3-C4-C5-O6 -180°; C8-C9-C10-C11 -102°; C9-C10-C11-O12 -3°; C10-C11-C13-C14 -175°,0.00
2,C3-C4-C5-O6 0°; C8-C9-C10-C11 -38°; C9-C10-C11-O12 106°; C10-C11-C13-C14 5°,0.09
3,C3-C4-C5-O6 180°; C8-C9-C10-C11 125°; C9-C10-C11-O12 123°; C10-C11-C13-C14 -13°,0.32
4,C3-C4-C5-O6 -180°; C8-C9-C10-C11 97°; C9-C10-C11-O12 98°; C10-C11-C13-C14 160°,0.57

Cc1cc(C=O)ccc1O[C@@H]1CC[C@@](/C(CO)=N/O)(C(F)F)C1:

conformer,shape,relative energy (kcal/mol)
1,C3-C4-C5-O6 179°; C8-C9-O10-C11 13°; C9-O10-C11-C12 178°; C13-C14-C15-C16 46°; C14-C15-C16-O17 -116°; hydrogen bond O17-H···O19 2.09 Å,0.00
2,C3-C4-C5-O6 1°; C8-C9-O10-C11 16°; C9-O10-C11-C12 178°; C13-C14-C15-C16 54°; C14-C15-C16-O17 112°; hydrogen bond O17-H···O19 2.18 Å,0.46
3,C3-C4-C5-O6 179°; C8-C9-O10-C11 15°; C9-O10-C11-C12 178°; C13-C14-C15-C16 53°; C14-C15-C16-O17 -115°; hydrogen bond O17-H···O19 2.09 Å,0.69
4,C3-C4-C5-O6 180°; C8-C9-O10-C11 17°; C9-O10-C11-C12 179°; C13-C14-C15-C16 51°; C14-C15-C16-O17 104°,3.34
5,C3-C4-C5-O6 -180°; C8-C9-O10-C11 2°; C9-O10-C11-C12 -169°; C13-C14-C15-C16 62°; C14-C15-C16-O17 -4°,4.47

Cc1cc(C=O)ccc1O[C@@H]1CC[C@](/C(CO)=N/O)(C(F)F)C1:

conformer,shape,relative energy (kcal/mol)
1,C3-C4-C5-O6 -180°; C8-C9-O10-C11 4°; C9-O10-C11-C12 -172°; C13-C14-C15-C16 164°; C14-C15-C16-O17 -112°; hydrogen bond O17-H···O19 2.12 Å,0.00
2,C3-C4-C5-O6 0°; C8-C9-O10-C11 1°; C9-O10-C11-C12 -169°; C13-C14-C15-C16 -47°; C14-C15-C16-O17 112°; hydrogen bond O17-H···O19 2.12 Å,0.69
3,C3-C4-C5-O6 0°; C8-C9-O10-C11 0°; C9-O10-C11-C12 -74°; C13-C14-C15-C16 -45°; C14-C15-C16-O17 115°; hydrogen bond O17-H···O19 2.09 Å,1.04
4,C3-C4-C5-O6 0°; C8-C9-O10-C11 2°; C9-O10-C11-C12 -81°; C13-C14-C15-C16 -50°; C14-C15-C16-O17 112°; hydrogen bond O17-H···O19 2.12 Å,1.74
5,C3-C4-C5-O6 0°; C8-C9-O10-C11 -1°; C9-O10-C11-C12 -77°; C13-C14-C15-C16 164°; C14-C15-C16-O17 -113°; hydrogen bond O17-H···O19 2.16 Å,1.77

Cc1cc(C=O)ccc1O[C@@H]1CC[C@](/C(CO)=N\O)(C(F)F)C1:

conformer,shape,relative energy (kcal/mol)
1,C3-C4-C5-O6 -180°; C8-C9-O10-C11 -7°; C9-O10-C11-C12 -75°; C13-C14-C15-C16 -10°; C14-C15-C16-O17 177°; hydrogen bond O17-H···N18 2.00 Å,0.00
2,C3-C4-C5-O6 -180°; C8-C9-O10-C11 4°; C9-O10-C11-C12 -170°; C13-C14-C15-C16 126°; C14-C15-C16-O17 -178°; hydrogen bond O17-H···N18 2.00 Å,0.75
3,C3-C4-C5-O6 180°; C8-C9-O10-C11 0°; C9-O10-C11-C12 -166°; C13-C14-C15-C16 -5°; C14-C15-C16-O17 74°,1.09
4,C3-C4-C5-O6 -180°; C8-C9-O10-C11 -1°; C9-O10-C11-C12 -79°; C13-C14-C15-C16 -4°; C14-C15-C16-O17 74°,1.17
5,C3-C4-C5-O6 0°; C8-C9-O10-C11 3°; C9-O10-C11-C12 -168°; C13-C14-C15-C16 -7°; C14-C15-C16-O17 67°,2.38

Cc1cc(C=O)cn1[Si](C)(C)CC(N)=O:

conformer,shape,relative energy (kcal/mol)
1,C3-C4-C5-O6 -2°; C7-N8-Si9-C10 21°; N8-Si9-C12-C13 59°; Si9-C12-C13-N14 -90°; C12-C13-N14-H30 19°,0.00
2,C3-C4-C5-O6 -1°; C7-N8-Si9-C10 158°; N8-Si9-C12-C13 -55°; Si9-C12-C13-N14 97°; C12-C13-N14-H30 -167°,0.27
3,C3-C4-C5-O6 -1°; C7-N8-Si9-C10 14°; N8-Si9-C12-C13 -163°; Si9-C12-C13-N14 126°; C12-C13-N14-H30 15°,1.56
4,C3-C4-C5-O6 1°; C7-N8-Si9-C10 -11°; N8-Si9-C12-C13 -161°; Si9-C12-C13-N14 120°; C12-C13-N14-H30 15°,1.57
5,C3-C4-C5-O6 0°; C7-N8-Si9-C10 103°; N8-Si9-C12-C13 -167°; Si9-C12-C13-N14 117°; C12-C13-N14-H30 14°,2.18